One bond to hydrogen stretched or pressed, computed positions (nm) and forces (kJ/mol/nm, ±9). Atoms in the order of the SMILES, hydrogens last

molecule                          bond     relaxed length (nm)  length (nm)  force on H, away from its neighbour (kJ/mol/nm)  energy above the relaxed shape (kJ/mol)
C[Si](C)(C)/C=C/C=C\C=C/Br        C10–H26  0.1077               0.1401       -4649                                            101.8
CC(=O)OC[C@@H](O)[C@@H](O)C(N)=O  O7–H19   0.0969               0.0852       8161                                             41.1
CC(C)(C)CCOO                      C5–H18   0.1093               0.1202       -2497                                            15.1
CC#CC/N=C(/CCc1ccccc1)OC          C4–H21   0.1092               0.1421       -4091                                            92.2
C#C/C=C/C=C/C=C/SC                C5–H14   0.1086               0.0999       3656                                             14.5
CN(/C=C\CC(=O)O)Cc1ccco1          C11–H25  0.1076               0.1398       -4813                                            104.4

C[Si](C)(C)/C=C/C=C\C=C/Br

atom  x (nm)   y (nm)   z (nm)   Fx (kJ/mol/nm)  Fy (kJ/mol/nm)  Fz (kJ/mol/nm)
C1    0.2137   0.0856   -0.0777  -6              6               -1
Si2   0.1237   0.1495   0.0729   10              16              -3
C3    0.0862   0.3315   0.0528   18              -8              19
C4    0.2289   0.1248   0.2253   -8              -3              9
C5    -0.0361  0.0561   0.0931   -11             5               12
C6    -0.0775  -0.0425  0.0110   -11             -19             11
C7    -0.2022  -0.1145  0.0290   32              28              -18
C8    -0.2489  -0.2147  -0.0486  -82             -68             19
C9    -0.1818  -0.2684  -0.1648  242             -19             -238
C10   -0.2255  -0.3686  -0.2421  1987            -1576           -3425
Br11  -0.3865  -0.4617  -0.2135  126             30              -74
H12   0.3078   0.1393   -0.0911  3               3               -1
H13   0.1547   0.0993   -0.1684  -1              -1              -5
H14   0.2374   -0.0205  -0.0682  0               -8              2
H15   0.0253   0.3497   -0.0357  -7              2               -12
H16   0.0319   0.3700   0.1393   -2              0               -5
H17   0.1782   0.3893   0.0430   -6              -3              -1
H18   0.2527   0.0194   0.2398   3               1               0
H19   0.3228   0.1799   0.2174   -5              1               1
H20   0.1772   0.1599   0.3148   6               -1              -6
H21   -0.1021  0.0808   0.1762   5               5               -2
H22   -0.0150  -0.0708  -0.0729  5               0               -12
H23   -0.2625  -0.0836  0.1136   -3              -11             -3
H24   -0.3438  -0.2598  -0.0228  -1              9               2
H25   -0.0871  -0.2252  -0.1947  -14             -5              13
H26   -0.1549  -0.4155  -0.3536  -2280           1615            3717

CC(=O)OC[C@@H](O)[C@@H](O)C(N)=O

atom  x (nm)   y (nm)   z (nm)   Fx (kJ/mol/nm)  Fy (kJ/mol/nm)  Fz (kJ/mol/nm)
C1    -0.2440  0.3039   -0.0913  3               2               -57
C2    -0.1920  0.1803   -0.0249  -32             43              218
O3    -0.1944  0.1601   0.0945   5               -38             -138
O4    -0.1409  0.0949   -0.1137  36              -98             -67
C5    -0.0990  -0.0348  -0.0658  -54             95              53
C6    0.0352   -0.0324  0.0049   101             -86             -64
O7    0.0244   0.0038   0.1416   6408            -4770           -958
C8    0.0970   -0.1726  -0.0002  0               -37             -22
O9    0.0998   -0.2190  -0.1323  -19             30              29
C10   0.2405   -0.1761  0.0538   12              1               -3
N11   0.2601   -0.1304  0.1785   -49             38              27
O12   0.3286   -0.2229  -0.0167  2               -7              -7
H13   -0.2932  0.3665   -0.0178  1               -1              7
H14   -0.1608  0.3577   -0.1362  -6              5               -6
H15   -0.3128  0.2770   -0.1712  12              12              20
H16   -0.1756  -0.0749  0.0006   -7              -5              -1
H17   -0.0914  -0.0949  -0.1556  21              -11             -1
H18   0.1012   0.0367   -0.0487  -6              2               22
H19   -0.0438  0.0542   0.1498   -6497           4849            957
H20   0.0358   -0.2384  0.0627   8               16              -7
H21   0.1922   -0.2453  -0.1467  11              -7              -1
H22   0.3547   -0.1253  0.2116   11              -2              7
H23   0.1877   -0.0752  0.2219   42              -33             -8

CC(C)(C)CCOO

atom  x (nm)   y (nm)   z (nm)   Fx (kJ/mol/nm)  Fy (kJ/mol/nm)  Fz (kJ/mol/nm)
C1    0.0660   0.1906   0.0603   13              16              12
C2    0.0419   0.0521   0.0005   -122            57              -23
C3    0.1755   -0.0206  -0.0131  -7              -39             -2
C4    -0.0203  0.0700   -0.1382  16              28              -9
C5    -0.0527  -0.0235  0.0951   -1961           963             -40
C6    -0.0699  -0.1728  0.0735   -107            64              -19
O7    -0.1150  -0.2107  -0.0557  2               -7              6
O8    -0.2503  -0.1606  -0.0692  9               -19             -23
H9    -0.0282  0.2440   0.0740   2               -9              -2
H10   0.1295   0.2505   -0.0052  -2              -9              5
H11   0.1151   0.1833   0.1575   -7              -2              -11
H12   0.2203   -0.0385  0.0848   10              -4              9
H13   0.1638   -0.1165  -0.0636  5               16              7
H14   0.2454   0.0394   -0.0715  -15             7               9
H15   -0.0330  -0.0256  -0.1887  -5              -19             -2
H16   0.0439   0.1324   -0.2005  2               -3              -3
H17   -0.1172  0.1201   -0.1308  6               -3              8
H18   -0.1607  0.0292   0.0932   2246            -1089           58
H19   -0.0152  -0.0122  0.1973   -85             37              2
H20   -0.1383  -0.2135  0.1483   3               1               1
H21   0.0254   -0.2253  0.0819   3               18              2
H22   -0.2356  -0.0872  -0.1301  -8              -1              17

CC#CC/N=C(/CCc1ccccc1)OC

atom  x (nm)   y (nm)   z (nm)   Fx (kJ/mol/nm)  Fy (kJ/mol/nm)  Fz (kJ/mol/nm)
C1    0.2109   -0.3491  0.0286   32              -13             -25
C2    0.2297   -0.2174  0.0886   -7              -38             -22
C3    0.2442   -0.1082  0.1378   -118            256             320
C4    0.2613   0.0260   0.1944   -1566           164             2658
N5    0.2088   0.1297   0.1054   88              -299            486
C6    0.0831   0.1476   0.1052   -199            -45             10
C7    0.0251   0.2492   0.0101   2               -5              17
C8    0.0195   0.1949   -0.1337  -5              -19             -6
C9    -0.0740  0.0780   -0.1484  30              36              -3
C10   -0.2062  0.0972   -0.1883  -51             -3              -6
C11   -0.2951  -0.0096  -0.1949  32              -6              3
C12   -0.2523  -0.1377  -0.1612  -45             1               -3
C13   -0.1204  -0.1580  -0.1219  36              3               11
C14   -0.0317  -0.0510  -0.1159  -3              -45             5
O15   0.0031   0.0734   0.1857   45              75              -87
C16   -0.1374  0.0960   0.1891   -32             6               -12
H17   0.2834   -0.4203  0.0681   -18             15              -7
H18   0.2238   -0.3445  -0.0795  -8              0               18
H19   0.1111   -0.3874  0.0494   0               4               9
H20   0.3674   0.0455   0.2080   -126            37              281
H21   0.1988   0.0306   0.3219   1863            -163            -3639
H22   0.0916   0.3352   0.0123   4               10              0
H23   -0.0738  0.2820   0.0413   5               -6              0
H24   -0.0123  0.2757   -0.1998  8               0               -2
H25   0.1206   0.1660   -0.1623  2               2               -4
H26   -0.2399  0.1968   -0.2144  7               -1              0
H27   -0.3971  0.0070   -0.2265  -3              -2              5
H28   -0.3211  -0.2209  -0.1660  10              11              -2
H29   -0.0864  -0.2573  -0.0957  -5              15              -6
H30   0.0704   -0.0675  -0.0838  1               3               -4
H31   -0.1765  0.0218   0.2580   13              12              -4
H32   -0.1603  0.1957   0.2268   -4              0               0
H33   -0.1827  0.0816   0.0911   12              0               12

C#C/C=C/C=C/C=C/SC

atom  x (nm)   y (nm)   z (nm)   Fx (kJ/mol/nm)  Fy (kJ/mol/nm)  Fz (kJ/mol/nm)
C1    -0.0277  -0.5966  0.0643   21              85              20
C2    -0.0005  -0.4817  0.0900   -12             -44             -4
C3    0.0328   -0.3475  0.1231   -11             -24             -6
C4    -0.0002  -0.2418  0.0461   -57             9               -104
C5    0.0337   -0.1060  0.0798   -1754           -487            -2989
C6    0.0012   0.0000   0.0026   -38             -77             -36
C7    0.0347   0.1362   0.0353   2               9               4
C8    0.0012   0.2403   -0.0432  21              11              26
S9    0.0407   0.4056   -0.0057  -3              -2              -2
C10   -0.0316  0.4880   -0.1486  8               -6              12
H11   -0.0520  -0.6972  0.0411   -7              -29             -9
H12   0.0873   -0.3318  0.2153   14              -2              18
H13   -0.0549  -0.2587  -0.0460  8               -13             13
H14   0.0840   -0.0909  0.1648   1839            555             3111
H15   -0.0533  -0.0170  -0.0897  -10             12              -22
H16   0.0893   0.1538   0.1274   2               5               2
H17   -0.0532  0.2242   -0.1355  -13             -8              -20
H18   -0.1389  0.4709   -0.1527  0               1               -5
H19   0.0159   0.4546   -0.2405  -4              0               -2
H20   -0.0130  0.5943   -0.1356  -4              3               -6

CN(/C=C\CC(=O)O)Cc1ccco1

atom  x (nm)   y (nm)   z (nm)   Fx (kJ/mol/nm)  Fy (kJ/mol/nm)  Fz (kJ/mol/nm)
C1    -0.1784  0.2206   -0.0390  -9              8               -12
N2    -0.0859  0.1113   -0.0085  23              -1              10
C3    -0.1443  0.0248   0.0898   8               -20             -6
C4    -0.1389  -0.1083  0.0840   4               38              -22
C5    -0.0715  -0.1912  -0.0223  22              5               19
C6    -0.1362  -0.1828  -0.1601  -26             -63             -24
O7    -0.1782  -0.2793  -0.2181  15              40              22
O8    -0.1406  -0.0608  -0.2143  -2              4               -11
C9    0.0435   0.1657   0.0374   -33             5               0
C10   0.1502   0.0632   0.0393   -178            164             238
C11   0.2118   -0.0060  0.1384   -697            358             4201
C12   0.3043   -0.0946  0.0742   87              -93             238
C13   0.2915   -0.0719  -0.0588  -26             9               38
O14   0.1981   0.0241   -0.0822  13              -8              35
H15   -0.2716  0.1789   -0.0764  9               7               7
H16   -0.1349  0.2841   -0.1159  -2              -7              3
H17   -0.1998  0.2817   0.0496   0               -3              -1
H18   -0.1957  0.0740   0.1722   1               0               1
H19   -0.1876  -0.1621  0.1641   -8              -17             12
H20   -0.0728  -0.2959  0.0062   4               3               -7
H21   0.0329   -0.1609  -0.0332  -21             -3              2
H22   -0.1042  0.0049   -0.1503  4               12              5
H23   0.0340   0.2093   0.1375   10              -9              -7
H24   0.0710   0.2453   -0.0318  -3              2               -4
H25   0.1873   0.0073   0.2754   818             -437            -4723
H26   0.3711   -0.1650  0.1206   -19             17              -14
H27   0.3392   -0.1131  -0.1457  8               -12             0